## Computed tautomers (gas phase, 298.15 K, from a machine-learned potential, ±1.7 kJ/mol)

| tautomer A | tautomer B | ΔH (A to B) (kJ/mol) | ΔG (A to B) (kJ/mol) | B at equilibrium (%) |
| --- | --- | --- | --- | --- |
| CCCC=CC(=O)CC | CC=C(O)CC=CCC | 48.0 | 47.8 | <1 |
| CCCC=CC(=O)CC | CC=C(O)C=CCCC | 40.9 | 39.5 | <1 |
| CCCC=CC(=O)CC | CCC=CCC(=O)CC | 6.9 | 5.7 | 9 |
| CCCC=CC(=O)CC | CCC=CC=C(O)CC | 33.8 | 33.4 | <1 |